Relaxed molecules, calculated positions (Å). Atoms in no particular order

C1: at (0.607, 0.631, -1.709)
H2: at (-2.841, 1.723, 1.595)
C3: at (1.713, 0.007, -2.509)
H4: at (1.053, -2.175, -0.972)
C5: at (-2.033, 1.427, 2.266)
H6: at (2.527, -2.681, -1.783)
O7: at (0.835, -1.589, -4.048)
C8: at (1.299, -1.389, -2.948)
C9: at (-0.410, 1.541, 0.391)
H10: at (-1.612, 2.332, 2.707)
H11: at (-1.997, -1.251, 1.708)
H12: at (-2.399, -0.365, 0.235)
C13: at (1.463, -2.488, -1.932)
H14: at (1.638, 0.752, 0.096)
H15: at (-0.055, 2.469, 0.851)
H16: at (0.643, 1.137, 2.889)
H17: at (-0.323, 0.813, -2.239)
C18: at (0.697, 0.939, -0.415)
H19: at (0.973, -3.392, -2.277)
H20: at (2.619, -0.047, -1.903)
C21: at (-1.588, -0.619, 0.919)
H22: at (-2.462, 0.827, 3.067)
H23: at (1.913, 0.586, -3.410)
H24: at (0.903, -0.372, 2.007)
H25: at (-1.234, 1.809, -0.275)
C26: at (0.148, 0.251, 2.487)
H27: at (-0.852, -1.201, 0.365)
C28: at (-0.962, 0.640, 1.514)
H29: at (-0.264, -0.313, 3.325)

Bonds of each atom but hydrogen, with their lengths:
C1: C3 1.501, H17 1.086, C18 1.333
C3: C1 1.501, C8 1.521, H20 1.091, H23 1.090
C5: H2 1.091, H10 1.091, H22 1.089, C28 1.527
O7: C8 1.210
C8: C3 1.521, O7 1.210, C13 1.506
C9: H15 1.095, C18 1.496, H25 1.093, C28 1.542
C13: H4 1.090, H6 1.092, C8 1.506, H19 1.085
C18: C1 1.333, C9 1.496, H14 1.087
C21: H11 1.091, H12 1.091, H27 1.090, C28 1.527
C26: H16 1.092, H24 1.090, C28 1.526, H29 1.091
C28: C5 1.527, C9 1.542, C21 1.527, C26 1.526

Double bonds: C1=C18, O7=C8

SMILES: CC(=O)C/C=C/CC(C)(C)C

Atoms in the order of the SMILES: C13, C8, O7, C3, C1, C18, C9, C28, C21, C5, C26

C1: at (-0.128, 0.467, -0.311)
C2: at (-1.215, 1.092, 0.299)
H3: at (0.586, -0.425, -2.126)
C4: at (1.081, -1.174, 1.151)
C5: at (3.314, -1.634, 2.524)
H6: at (-1.130, 1.422, 1.327)
C7: at (-2.510, 0.892, -1.722)
H8: at (-3.229, 1.798, 0.087)
C9: at (1.132, 0.196, 0.461)
H10: at (1.994, 0.223, -0.205)
C11: at (-1.433, 0.267, -2.341)
C12: at (2.299, -1.454, 1.913)
H13: at (0.218, -1.211, 1.817)
H14: at (-3.428, 1.060, -2.268)
F15: at (4.393, -1.844, 3.184)
C16: at (-0.252, 0.057, -1.638)
H17: at (-1.511, -0.052, -3.371)
C18: at (-2.398, 1.306, -0.400)
H19: at (0.933, -1.952, 0.401)
H20: at (1.284, 0.965, 1.218)

Bonds of each atom but hydrogen, with their lengths:
C1: C2 1.394, C9 1.502, C16 1.394
C2: C1 1.394, H6 1.083, C18 1.391
C4: C9 1.535, C12 1.464, H13 1.091, H19 1.091
C5: C12 1.198, F15 1.282
C7: C11 1.391, H14 1.081, C18 1.390
C9: C1 1.502, C4 1.535, H10 1.090, H20 1.090
C11: C7 1.391, C16 1.390, H17 1.081
C12: C4 1.464, C5 1.198
F15: C5 1.282
C16: C1 1.394, H3 1.083, C11 1.390
C18: C2 1.391, C7 1.390, H8 1.082

Triple bond: C5#C12
Aromatic bonds: C1:C2, C1:C16, C2:C18, C7:C11, C7:C18, C11:C16

SMILES: FC#CCCc1ccccc1

Atoms in the order of the SMILES: F15, C5, C12, C4, C9, C1, C2, C18, C7, C11, C16

C1: at (-1.967, 2.461, 2.638)
C2: at (-3.296, 4.508, 2.867)
C3: at (0.915, -1.119, -0.980)
C4: at (0.190, -0.298, -0.040)
H5: at (4.178, -4.540, -2.514)
H6: at (3.605, -5.958, -1.591)
H7: at (-1.536, 3.130, -1.136)
C8: at (-1.243, 1.578, 1.859)
H9: at (-2.835, 4.711, 0.248)
H10: at (1.337, -2.757, 0.305)
H11: at (-0.794, 0.714, 2.326)
C12: at (-0.327, 0.897, -0.383)
C13: at (3.308, -5.073, -2.140)
O14: at (2.350, -2.742, -2.843)
O15: at (2.592, -4.262, -1.203)
C16: at (1.432, -2.320, -0.679)
H17: at (2.666, -5.336, -2.977)
C18: at (-2.388, 3.833, 0.693)
C19: at (-2.546, 3.593, 2.058)
H20: at (-2.089, 2.283, 3.697)
C21: at (-1.658, 2.943, -0.079)
N22: at (-3.902, 5.245, 3.524)
C23: at (-1.078, 1.801, 0.484)
H24: at (-0.191, 1.234, -1.405)
C25: at (2.159, -3.092, -1.703)
H26: at (0.068, -0.688, 0.964)
H27: at (1.048, -0.745, -1.990)

Bonds of each atom but hydrogen, with their lengths:
C1: C8 1.382, C19 1.398, H20 1.081
C2: C19 1.433, N22 1.158
C3: C4 1.443, C16 1.342, H27 1.085
C4: C3 1.443, C12 1.346, H26 1.084
C8: C1 1.382, H11 1.080, C23 1.403
C12: C4 1.346, C23 1.460, H24 1.085
C13: H5 1.087, H6 1.083, O15 1.431, H17 1.087
O14: C25 1.208
O15: C13 1.431, C25 1.344
C16: C3 1.342, H10 1.081, C25 1.474
C18: H9 1.081, C19 1.395, C21 1.386
C19: C1 1.398, C2 1.433, C18 1.395
C21: H7 1.080, C18 1.386, C23 1.399
N22: C2 1.158
C23: C8 1.403, C12 1.460, C21 1.399
C25: O14 1.208, O15 1.344, C16 1.474

Double bonds: C3=C16, C4=C12, O14=C25
Triple bond: C2#N22
Aromatic bonds: C1:C8, C1:C19, C8:C23, C18:C19, C18:C21, C21:C23

SMILES: COC(=O)/C=C/C=C/c1ccc(C#N)cc1

Atoms in the order of the SMILES: C13, O15, C25, O14, C16, C3, C4, C12, C23, C8, C1, C19, C2, N22, C18, C21

C1: at (-0.244, -0.097, 0.261)
H2: at (0.270, 0.578, 0.928)
H3: at (2.494, 1.770, -1.686)
C4: at (1.788, 1.340, -0.985)
C5: at (0.064, -0.240, -1.031)
H6: at (-1.794, -1.566, 0.121)
H7: at (2.323, 0.846, -0.173)
O8: at (1.022, 0.402, -1.723)
H9: at (-1.632, -1.995, 2.392)
H10: at (1.146, 2.122, -0.576)
H11: at (-0.476, -0.928, -1.668)
Cl12: at (-2.730, 0.210, 1.315)
O13: at (-0.888, -1.550, 1.978)
C14: at (-1.344, -0.890, 0.847)

Bonds of each atom but hydrogen, with their lengths:
C1: H2 1.079, C5 1.336, C14 1.477
C4: H3 1.084, H7 1.091, O8 1.418, H10 1.091
C5: C1 1.336, O8 1.345, H11 1.082
O8: C4 1.418, C5 1.345
Cl12: C14 1.830
O13: H9 0.961, C14 1.387
C14: C1 1.477, H6 1.089, Cl12 1.830, O13 1.387

Double bond: C1=C5

SMILES: CO/C=C/[C@@H](O)Cl

Atoms in the order of the SMILES: C4, O8, C5, C1, C14, O13, Cl12